Calculated isomers (isolated molecules, 298.15 K):

C12H22N2O2 (±1.1 kJ/mol):

| isomer | ΔH relative to the lowest isomer listed (kJ/mol) |
| --- | --- |
| O=C(C[C@@H]1CCCN1CO)[C@@H]1CCCNC1 | 0 |
| O=C(C[C@@H]1CCCN1CO)[C@H]1CCCNC1 | 0 |

C10H13NO3S (±1 kJ/mol):

| isomer | ΔH relative to the lowest isomer listed (kJ/mol) |
| --- | --- |
| COc1ccc(C/C(=N/O)[S@@](C)=O)cc1 | 0 |
| COc1ccc(C/C(=N\O)[S@@](C)=O)cc1 | 2 |

C6H11BrN4 (±2 kJ/mol):

| isomer | ΔH relative to the lowest isomer listed (kJ/mol) |
| --- | --- |
| CC(C)(C)Nc1n[nH]nc1Br | 0 |
| CN(C)c1[nH]cc(NN)c1Br | 99 |

C9H12OS (±0.9 kJ/mol):

| isomer | ΔH relative to the lowest isomer listed (kJ/mol) |
| --- | --- |
| C#C[C@@H]1C=CCC[C@@H]1[S@](C)=O | 0 |
| C#C[C@@H]1C=CCC[C@H]1[S@](C)=O | 0 |
| C#C[C@@H]1C=CCC[C@H]1[S@@](C)=O | 0 |
| C#C[C@@H]1C=CCC[C@@H]1[S@@](C)=O | 2 |

C8H11F3O2 (±1 kJ/mol):

| isomer | ΔH relative to the lowest isomer listed (kJ/mol) |
| --- | --- |
| COC/C=C/[C@@H]1C[C@@H]1OC(F)(F)F | 0 |
| COC/C=C/[C@@H]1C[C@H]1OC(F)(F)F | 1 |
| COC/C=C\[C@@H]1C[C@H]1OC(F)(F)F | 3 |
| COC/C=C\[C@@H]1C[C@@H]1OC(F)(F)F | 7 |

C14H26BrN3O2S (±1.3 kJ/mol):

| isomer | ΔH relative to the lowest isomer listed (kJ/mol) |
| --- | --- |
| CC(C)(C)S[C@@H]1CC[C@@H]2NCN[C@](Br)(CO)[C@]2(/C=N/O)C1 | 0 |
| CC(C)(C)S[C@@H]1CC[C@@H]2NCN[C@](Br)(CO)[C@]2(/C=N\O)C1 | 8 |
| CC(C)(C)S[C@@H]1CC[C@@H]2NCN[C@@](Br)(CO)[C@]2(/C=N/O)C1 | 21 |
| CC(C)(C)S[C@@H]1CC[C@@H]2NCN[C@@](Br)(CO)[C@]2(/C=N\O)C1 | 38 |